Computed conformers (isolated molecules, atoms numbered as in the SMILES, hydrogens last, from a machine-learned potential, ±0.004 eV)

**N#CC[C@H](CC=O)CC(N)=O**

| conformer | shape | relative energy (eV) |
| --- | --- | --- |
| 1 | C2-C3-C4-C5 175°; C3-C4-C5-C6 67°; C4-C5-C6-O7 1°; C3-C4-C8-C9 55°; C4-C8-C9-N10 -111° | 0.000 |
| 2 | C2-C3-C4-C5 -58°; C3-C4-C5-C6 177°; C4-C5-C6-O7 0°; C3-C4-C8-C9 76°; C4-C8-C9-N10 112° | 0.025 |
| 3 | C2-C3-C4-C5 62°; C3-C4-C5-C6 167°; C4-C5-C6-O7 -2°; C3-C4-C8-C9 -65°; C4-C8-C9-N10 173° | 0.026 |
| 4 | C2-C3-C4-C5 -61°; C3-C4-C5-C6 167°; C4-C5-C6-O7 0°; C3-C4-C8-C9 -83°; C4-C8-C9-N10 -87° | 0.029 |
| 5 | C2-C3-C4-C5 -55°; C3-C4-C5-C6 -62°; C4-C5-C6-O7 -2°; C3-C4-C8-C9 -173°; C4-C8-C9-N10 -157° | 0.048 |

**N#CC[C@H](CC=O)Cc1ccc(Cl)cc1**

| conformer | shape | relative energy (eV) |
| --- | --- | --- |
| 1 | C2-C3-C4-C5 64°; C3-C4-C5-C6 68°; C4-C5-C6-O7 3°; C3-C4-C8-C9 -56°; C4-C8-C9-C10 -72° | 0.000 |
| 2 | C2-C3-C4-C5 62°; C3-C4-C5-C6 164°; C4-C5-C6-O7 -7°; C3-C4-C8-C9 -61°; C4-C8-C9-C10 -74° | 0.017 |
| 3 | C2-C3-C4-C5 -57°; C3-C4-C5-C6 -63°; C4-C5-C6-O7 1°; C3-C4-C8-C9 178°; C4-C8-C9-C10 70° | 0.052 |
| 4 | C2-C3-C4-C5 -60°; C3-C4-C5-C6 165°; C4-C5-C6-O7 -5°; C3-C4-C8-C9 -68°; C4-C8-C9-C10 -71° | 0.058 |
| 5 | C2-C3-C4-C5 -179°; C3-C4-C5-C6 169°; C4-C5-C6-O7 -4°; C3-C4-C8-C9 62°; C4-C8-C9-C10 90° | 0.069 |

**N#CC[C@H](CC=O)c1ccc(C#N)cc1**

| conformer | shape | relative energy (eV) |
| --- | --- | --- |
| 1 | C2-C3-C4-C5 57°; C3-C4-C5-C6 68°; C4-C5-C6-O7 2°; C3-C4-C8-C9 -100° | 0.000 |
| 2 | C2-C3-C4-C5 -60°; C3-C4-C5-C6 166°; C4-C5-C6-O7 -9°; C3-C4-C8-C9 -122° | 0.041 |
| 3 | C2-C3-C4-C5 54°; C3-C4-C5-C6 163°; C4-C5-C6-O7 -10°; C3-C4-C8-C9 -113° | 0.043 |
| 4 | C2-C3-C4-C5 -176°; C3-C4-C5-C6 70°; C4-C5-C6-O7 1°; C3-C4-C8-C9 -110° | 0.062 |
| 5 | C2-C3-C4-C5 -178°; C3-C4-C5-C6 166°; C4-C5-C6-O7 -10°; C3-C4-C8-C9 -123° | 0.085 |

**N#CC[C@H](CC=O)c1ccc(N)cc1**

| conformer | shape | relative energy (eV) |
| --- | --- | --- |
| 1 | C2-C3-C4-C5 56°; C3-C4-C5-C6 67°; C4-C5-C6-O7 3°; C3-C4-C8-C9 77°; C10-C11-N12-H23 -156° | 0.000 |
| 2 | C2-C3-C4-C5 57°; C3-C4-C5-C6 68°; C4-C5-C6-O7 3°; C3-C4-C8-C9 78°; C10-C11-N12-H23 156° | 0.005 |
| 3 | C2-C3-C4-C5 -59°; C3-C4-C5-C6 165°; C4-C5-C6-O7 -12°; C3-C4-C8-C9 58°; C10-C11-N12-H23 -157° | 0.048 |
| 4 | C2-C3-C4-C5 -176°; C3-C4-C5-C6 69°; C4-C5-C6-O7 2°; C3-C4-C8-C9 -113°; C10-C11-N12-H23 156° | 0.056 |
| 5 | C2-C3-C4-C5 -60°; C3-C4-C5-C6 178°; C4-C5-C6-O7 133°; C3-C4-C8-C9 -105°; C10-C11-N12-H23 -26° | 0.078 |

**N#CC[C@H](CN)CC=O**

| conformer | shape | relative energy (eV) |
| --- | --- | --- |
| 1 | C2-C3-C4-C5 66°; C3-C4-C5-N6 59°; C4-C5-N6-H15 76°; C3-C4-C7-C8 -68°; C4-C7-C8-O9 -4° | 0.000 |
| 2 | C2-C3-C4-C5 64°; C3-C4-C5-N6 173°; C4-C5-N6-H15 168°; C3-C4-C7-C8 -69°; C4-C7-C8-O9 -2° | 0.005 |
| 3 | C2-C3-C4-C5 -174°; C3-C4-C5-N6 64°; C4-C5-N6-H15 74°; C3-C4-C7-C8 -165°; C4-C7-C8-O9 4° | 0.033 |
| 4 | C2-C3-C4-C5 -178°; C3-C4-C5-N6 175°; C4-C5-N6-H15 -75°; C3-C4-C7-C8 60°; C4-C7-C8-O9 -1° | 0.054 |
| 5 | C2-C3-C4-C5 61°; C3-C4-C5-N6 58°; C4-C5-N6-H15 50°; C3-C4-C7-C8 -68°; C4-C7-C8-O9 -2° | 0.056 |

**N#CC[C@H]([SiH3])CC=O**

| conformer | shape | relative energy (eV) |
| --- | --- | --- |
| 1 | C2-C3-C4-Si5 -177°; C3-C4-C6-C7 70°; C4-C6-C7-O8 8° | 0.000 |
| 2 | C2-C3-C4-Si5 69°; C3-C4-C6-C7 -66°; C4-C6-C7-O8 -5° | 0.011 |
| 3 | C2-C3-C4-Si5 -177°; C3-C4-C6-C7 -164°; C4-C6-C7-O8 4° | 0.049 |
| 4 | C2-C3-C4-Si5 -61°; C3-C4-C6-C7 -69°; C4-C6-C7-O8 -4° | 0.067 |
| 5 | C2-C3-C4-Si5 -57°; C3-C4-C6-C7 -163°; C4-C6-C7-O8 3° | 0.104 |